## Computed electron affinities of radicals (gas phase, 298.15 K, machine-learned potential, ±0.4 kcal/mol)

radical               anion                  electron affinity (kcal/mol)
[C]#CCCN[N+](=O)[O-]  [C-]#CCCN[N+](=O)[O-]  82.4
[C]#CCCO              [C-]#CCCO              74.1
C#CCC[O]              C#CCC[O-]              48.0
[C]#CCCOC             [C-]#CCCOC             68.0
[C]#CCCOP(=O)(OC)OC   [C-]#CCCOP(=O)(OC)OC   75.7
[C]#CCCSC             [C-]#CCCSC             70.8
C=C(C)C[CH]C(=O)O     C=C(C)C[CH-]C(=O)O     43.4
C=C(C)CCC([O])=O      C=C(C)CCC(=O)[O-]      80.1
C=C(C)C[CH]C=O        C=C(C)C[CH-]C=O        44.2